**Calculated reaction enthalpies from bond strengths (isolated molecules, 298.15 K, bond dissociation enthalpies in kJ/mol, ±2 kJ/mol)**

COC(=O)OCCF + hydrogen fluoride, F → fluorine, FF + CCOC(=O)OC: ΔH 449.7 kJ/mol
  broken: F-C in COC(=O)OCCF 470.9, F-H in hydrogen fluoride, F 570.3
  formed: F-F in fluorine, FF 160.4, C-H in CCOC(=O)OC 431.1

COC(=O)OCCl + ammonia, N → COC(N)=O + OCCl: ΔH -14.1 kJ/mol
  broken: C-O in COC(=O)OCCl 413.2, N-H in ammonia, N 448.6
  formed: C-N in COC(N)=O 435.9, O-H in OCCl 440.0

COC(=O)OCNC(C)=O + hydrogen, [H][H] → methane, C + COC(=O)OCNC=O: ΔH -15.6 kJ/mol
  broken: C-C in COC(=O)OCNC(C)=O 373.4, H-H in hydrogen, [H][H] 435.4
  formed: C-H in methane, C 438.0, C-H in COC(=O)OCNC=O 386.4

COC(=O)OCS + hydrogen peroxide, OO → O=C(OCO)OCS + water, O: ΔH -292.2 kJ/mol
  broken: C-H in COC(=O)OCS 418.7, O-O in hydrogen peroxide, OO 209.5
  formed: C-O in O=C(OCO)OCS 424.0, H-O in water, O 496.4